**Computed conformers (gas phase, atoms numbered as in the SMILES, hydrogens last, from a machine-learned potential, ±0.1 kcal/mol)**

NCN1C[C@@H](C(F)(F)F)CC1=O

conformer: shape, relative energy (kcal/mol)
1: H13-N1-C2-N3 -62°; N1-C2-N3-C4 -80°; C4-C5-C6-F7 -58°, 0.00
2: H13-N1-C2-N3 161°; N1-C2-N3-C4 -66°; C4-C5-C6-F7 -59°, 0.29
3: H13-N1-C2-N3 -59°; N1-C2-N3-C4 83°; C4-C5-C6-F7 -62°, 0.59
4: H13-N1-C2-N3 60°; N1-C2-N3-C4 -80°; C4-C5-C6-F7 -62°, 0.60
5: H13-N1-C2-N3 -62°; N1-C2-N3-C4 78°; C4-C5-C6-F7 -58°, 0.64

NCN1C[C@@H](Cc2ccccc2)CC1=O

1: H16-N1-C2-N3 -59°; N1-C2-N3-C4 -83°; C4-C5-C6-C7 47°; C5-C6-C7-C8 76°, 0.00
2: H16-N1-C2-N3 -61°; N1-C2-N3-C4 -80°; C4-C5-C6-C7 -59°; C5-C6-C7-C8 104°, 0.36
3: H16-N1-C2-N3 61°; N1-C2-N3-C4 80°; C4-C5-C6-C7 180°; C5-C6-C7-C8 -104°, 0.67
4: H16-N1-C2-N3 58°; N1-C2-N3-C4 -81°; C4-C5-C6-C7 -178°; C5-C6-C7-C8 -98°, 0.73
5: H16-N1-C2-N3 57°; N1-C2-N3-C4 -108°; C4-C5-C6-C7 -65°; C5-C6-C7-C8 -71°, 0.77